## Computed enthalpies of isomers of C7H14OS (gas phase, 298.15 K, ±0.8 kJ/mol)

isomer: relative enthalpy (kJ/mol)
CS[C@@H]1CCC[C@H](O)C1: 0.0
CS[C@@H]1CCC[C@@H](O)C1: 1.2